Relaxed molecules: calculated positions (Å); atoms in no particular order

atom x y z
H1 -0.663 2.250 -2.248
C2 3.482 -1.300 -0.309
H3 -0.943 2.763 1.245
H4 4.059 0.267 1.024
H5 0.333 -2.254 -1.036
C6 1.913 0.034 0.888
N7 -0.486 -0.329 0.596
H8 2.706 -2.819 -1.595
O9 -0.390 -1.841 2.286
H10 -2.482 1.967 1.601
H11 -3.428 0.890 -1.681
O12 -2.284 -0.676 1.945
C13 1.150 -1.705 -0.589
H14 -0.964 -2.181 2.980
H15 -2.355 3.093 0.243
C16 -2.870 0.141 -1.117
H17 -2.580 -0.650 -1.809
C18 -0.180 1.488 -1.632
H19 0.718 1.928 -1.199
H20 -3.528 -0.284 -0.361
Si21 -1.375 0.911 -0.328
C22 3.234 -0.273 0.583
H23 0.129 0.674 -2.289
C24 0.871 -0.678 0.306
C25 -1.831 2.314 0.800
H26 1.687 0.831 1.584
C27 -1.139 -0.928 1.630
C28 2.465 -2.026 -0.904
F29 4.754 -1.603 -0.612

Bonds of each atom but hydrogen, with their lengths:
C2: C22 1.383, C28 1.384, F29 1.342
C6: C22 1.390, C24 1.390, H26 1.082
N7: Si21 1.784, C24 1.431, C27 1.362
O9: H14 0.963, C27 1.351
O12: C27 1.214
C13: H5 1.081, C24 1.391, C28 1.390
C16: H11 1.091, H17 1.090, H20 1.089, Si21 1.858
C18: H1 1.092, H19 1.090, Si21 1.860, H23 1.091
Si21: N7 1.784, C16 1.858, C18 1.860, C25 1.857
C22: C2 1.383, H4 1.080, C6 1.390
C24: C6 1.390, N7 1.431, C13 1.391
C25: H3 1.090, H10 1.089, H15 1.092, Si21 1.857
C27: N7 1.362, O9 1.351, O12 1.214
C28: C2 1.384, H8 1.079, C13 1.390
F29: C2 1.342

Double bond: O12=C27
Aromatic bonds: C2:C22, C2:C28, C6:C22, C6:C24, C13:C24, C13:C28

SMILES: C[Si](C)(C)N(C(=O)O)c1ccc(F)cc1

Atoms in the order of the SMILES: C25, Si21, C18, C16, N7, C27, O12, O9, C24, C6, C22, C2, F29, C28, C13

---

atom x y z
H1 -4.106 -0.786 -1.294
C2 3.632 -0.240 0.579
H3 -2.733 3.043 -1.419
N4 6.167 -0.088 0.060
H5 -0.438 0.329 -1.143
H6 -0.720 3.867 -0.365
C7 -1.456 0.075 -0.838
C8 2.791 -0.987 -0.246
H9 1.359 0.840 2.840
S10 -1.882 -1.351 -1.938
C11 1.432 -1.064 0.034
C12 -0.535 -0.408 1.460
H13 -3.944 -2.465 -1.884
H14 -0.120 2.151 -0.019
O15 -2.369 1.077 -1.239
C16 -1.556 -0.215 0.615
H17 3.775 0.985 2.338
C18 -3.506 -1.692 -1.257
O19 -1.002 -2.473 -1.528
H20 3.202 -1.514 -1.094
H21 0.785 -1.677 -0.581
C22 -0.873 2.803 -0.435
C23 5.035 -0.158 0.290
C24 0.900 -0.387 1.136
C25 1.761 0.333 1.973
H26 -0.775 -0.525 2.512
H27 -2.563 -0.204 1.014
C28 -1.984 2.372 -1.027
C29 3.115 0.419 1.697
H30 -3.387 -2.061 -0.240

Bonds of each atom but hydrogen, with their lengths:
C2: C8 1.395, C23 1.435, C29 1.397
N4: C23 1.157
C7: H5 1.093, S10 1.851, O15 1.414, C16 1.485
C8: C2 1.395, C11 1.390, H20 1.080
S10: C7 1.851, C18 1.794, O19 1.484
C11: C8 1.390, H21 1.083, C24 1.398
C12: C16 1.339, C24 1.471, H26 1.085
O15: C7 1.414, C28 1.368
C16: C7 1.485, C12 1.339, H27 1.083
C18: H1 1.087, S10 1.794, H13 1.087, H30 1.088
O19: S10 1.484
C22: H6 1.077, H14 1.079, C28 1.331
C23: C2 1.435, N4 1.157
C24: C11 1.398, C12 1.471, C25 1.400
C25: H9 1.082, C24 1.400, C29 1.385
C28: H3 1.079, O15 1.368, C22 1.331
C29: C2 1.397, H17 1.080, C25 1.385

Double bonds: S10=O19, C12=C16, C22=C28
Triple bond: N4#C23
Aromatic bonds: C2:C8, C2:C29, C8:C11, C11:C24, C24:C25, C25:C29

SMILES: C=CO[C@@H](/C=C\c1ccc(C#N)cc1)[S@](C)=O

Atoms in the order of the SMILES: C22, C28, O15, C7, C16, C12, C24, C11, C8, C2, C23, N4, C29, C25, S10, C18, O19

---

atom x y z
H1 -0.652 0.587 0.931
C2 -1.136 0.665 -2.564
C3 -1.844 1.360 -3.633
C4 -0.599 -0.482 0.714
C5 0.054 -1.213 1.879
H6 -2.321 0.642 -4.299
C7 0.142 -0.610 -0.612
C8 1.920 1.767 2.295
H9 -1.618 -0.840 0.575
H10 -1.157 1.966 -4.221
H11 -0.022 -2.290 1.729
H12 -2.615 2.010 -3.227
H13 2.072 2.814 2.379
H14 1.899 -1.363 2.982
C15 -0.546 0.081 -1.690
C16 1.763 0.574 2.210
Cl17 0.346 -2.355 -1.050
C18 1.532 -0.864 2.085
H19 -0.499 -0.970 2.786
H20 1.156 -0.229 -0.520
H21 2.125 -1.250 1.254

Bonds of each atom but hydrogen, with their lengths:
C2: C3 1.458, C15 1.205
C3: C2 1.458, H6 1.089, H10 1.089, H12 1.087
C4: H1 1.092, C5 1.522, C7 1.524, H9 1.089
C5: C4 1.522, H11 1.090, C18 1.533, H19 1.090
C7: C4 1.524, C15 1.454, Cl17 1.811, H20 1.087
C8: H13 1.061, C16 1.206
C15: C2 1.205, C7 1.454
C16: C8 1.206, C18 1.462
Cl17: C7 1.811
C18: C5 1.533, H14 1.090, C16 1.462, H21 1.091

Triple bonds: C2#C15, C8#C16

SMILES: C#CCCC[C@@H](Cl)C#CC

Atoms in the order of the SMILES: C8, C16, C18, C5, C4, C7, Cl17, C15, C2, C3

---

atom x y z
O1 -0.130 2.049 0.623
N2 0.765 -2.356 1.978
H3 0.131 2.906 -1.944
H4 -0.547 1.393 -2.574
N5 0.379 -0.505 0.677
H6 0.424 0.116 1.476
N7 0.125 0.133 -0.512
C8 0.408 -1.825 0.733
H9 0.210 -3.182 2.176
F10 0.449 -1.446 3.019
C11 -0.565 2.095 -1.744
H12 -1.561 2.520 -1.648
H13 -0.072 -0.497 -1.278
C14 -0.192 1.456 -0.440
S15 0.174 -2.855 -0.542

Bonds of each atom but hydrogen, with their lengths:
O1: C14 1.219
N2: C8 1.400, H9 1.015, F10 1.418
N5: H6 1.013, N7 1.373, C8 1.322
N7: N5 1.373, H13 1.011, C14 1.362
C8: N2 1.400, N5 1.322, S15 1.656
F10: N2 1.418
C11: H3 1.087, H4 1.087, H12 1.087, C14 1.499
C14: O1 1.219, N7 1.362, C11 1.499
S15: C8 1.656

Double bonds: O1=C14, C8=S15

SMILES: CC(=O)NNC(=S)NF

Atoms in the order of the SMILES: C11, C14, O1, N7, N5, C8, S15, N2, F10

---

atom x y z
H1 -1.163 0.207 -1.793
C2 -1.462 -0.506 0.138
O3 0.973 -1.670 1.285
C4 -1.088 -0.718 1.577
O5 1.698 0.170 -0.793
H6 -1.591 0.010 2.218
H7 -2.377 -0.999 -0.171
C8 1.366 1.275 -1.638
H9 1.079 0.999 -2.645
C10 -0.785 0.188 -0.778
H11 2.024 2.127 -1.545
H12 -1.398 -1.716 1.893
O13 0.282 -0.540 1.871
H14 1.410 -1.243 0.533
C15 0.484 0.917 -0.530
H16 0.547 1.499 0.378

Bonds of each atom but hydrogen, with their lengths:
C2: C4 1.502, H7 1.084, C10 1.334
O3: O13 1.448, H14 0.969
C4: C2 1.502, H6 1.093, H12 1.092, O13 1.412
O5: C8 1.430, C15 1.449
C8: O5 1.430, H9 1.083, H11 1.081, C15 1.461
C10: H1 1.083, C2 1.334, C15 1.484
O13: O3 1.448, C4 1.412
C15: O5 1.449, C8 1.461, C10 1.484, H16 1.080

Double bond: C2=C10

SMILES: OOC/C=C\[C@@H]1CO1

Atoms in the order of the SMILES: O3, O13, C4, C2, C10, C15, C8, O5

---

atom x y z
N1 2.000 1.160 -1.082
H2 0.179 0.185 2.024
H3 -0.458 1.162 -0.074
C4 1.018 0.081 -1.171
H5 -1.543 -0.805 -1.092
H6 -0.553 -1.873 -0.091
H7 2.787 0.982 -1.690
C8 -1.035 -0.895 -0.130
H9 -3.519 -0.595 2.633
H10 1.547 0.653 1.248
C11 0.041 0.183 -0.013
H12 1.589 2.035 -1.382
N13 0.775 -0.002 1.227
C14 -2.022 -0.798 0.944
H15 1.548 -0.868 -1.084
C16 -2.814 -0.682 1.844
H17 0.460 0.076 -2.114

Bonds of each atom but hydrogen, with their lengths:
N1: C4 1.462, H7 1.010, H12 1.012
C4: N1 1.462, C11 1.519, H15 1.090, H17 1.096
C8: H5 1.092, H6 1.091, C11 1.528, C14 1.462
C11: H3 1.101, C4 1.519, C8 1.528, N13 1.453
N13: H2 1.013, H10 1.013, C11 1.453
C14: C8 1.462, C16 1.204
C16: H9 1.062, C14 1.204

Triple bond: C14#C16

SMILES: C#CC[C@@H](N)CN

Atoms in the order of the SMILES: C16, C14, C8, C11, N13, C4, N1